Bond dissociation enthalpies, computed (isolated molecules, 298.15 K, machine-learned potential, ±0.6 kcal/mol)

CC(=O)NCNS(=O)(=O)c1cccc(Cl)c1:

bond: radicals formed | bond dissociation enthalpy (kcal/mol)
C-C: methyl radical, [CH3] + O=[C]NCNS(=O)(=O)c1cccc(Cl)c1 | 91.3
C-N: acetyl radical, C[C]=O + [NH]CNS(=O)(=O)c1cccc(Cl)c1 | 101.1
C-N: CC([NH])=O + [CH2]NS(=O)(=O)c1cccc(Cl)c1 | 96.4
C-N: [CH2]NC(C)=O + [NH]S(=O)(=O)c1cccc(Cl)c1 | 88.8
N-S: CC(=O)NC[NH] + O=[S](=O)c1cccc(Cl)c1 | 78.2
C-S: CC(=O)NCN[S](=O)=O + Clc1c[c]ccc1 | 85.7
C-Cl: CC(=O)NCNS(=O)(=O)c1c[c]ccc1 + chlorine atom, [Cl] | 96.6
C-H: [CH2]C(=O)NCNS(=O)(=O)c1cccc(Cl)c1 + hydrogen atom, [H] | 98.6
N-H: CC(=O)[N]CNS(=O)(=O)c1cccc(Cl)c1 + hydrogen atom, [H] | 109.3
C-H: CC(=O)N[CH]NS(=O)(=O)c1cccc(Cl)c1 + hydrogen atom, [H] | 94.9
N-H: CC(=O)NC[N]S(=O)(=O)c1cccc(Cl)c1 + hydrogen atom, [H] | 108.1
C-H: CC(=O)NCNS(=O)(=O)c1[c]ccc(Cl)c1 + hydrogen atom, [H] | 115.1
C-H: CC(=O)NCNS(=O)(=O)c1c[c]cc(Cl)c1 + hydrogen atom, [H] | 113.5
C-H: CC(=O)NCNS(=O)(=O)c1cc[c]c(Cl)c1 + hydrogen atom, [H] | 114.9
C-H: CC(=O)NCNS(=O)(=O)c1[c]c(Cl)ccc1 + hydrogen atom, [H] | 115.8

C=CCSCBr:

C-C: vinyl radical, [CH]=C + [CH2]SCBr | 96.2
C-S: allyl radical, [CH2]C=C + [S]CBr | 63.0
C-S: C=CC[S] + [CH2]Br | 75.2
C-Br: [CH2]SCC=C + bromine atom, [Br] | 63.9
C-H: [CH]=CCSCBr + hydrogen atom, [H] | 111.9
C-H: C=[C]CSCBr + hydrogen atom, [H] | 108.8
C-H: C=C[CH]SCBr + hydrogen atom, [H] | 84.5
C-H: C=CCS[CH]Br + hydrogen atom, [H] | 94.5

O=C(OC1CCCNCC1)C1CCCNC1:

C-O: O=[C]C1CCCNC1 + [O]C1CCCNCC1 | 101.1
C-O: [O]C(=O)C1CCCNC1 + [CH]1CCCNCC1 | 88.2
C-C: O=[C]OC1CCCNCC1 + [CH]1CCCNC1 | 93.1
C-H: O=C(O[C]1CCCNCC1)C1CCCNC1 + hydrogen atom, [H] | 97.2
C-H: O=C(OC1[CH]CCNCC1)C1CCCNC1 + hydrogen atom, [H] | 98.3
C-H: O=C(OC1C[CH]CNCC1)C1CCCNC1 + hydrogen atom, [H] | 95.7
C-H: O=C(OC1CC[CH]NCC1)C1CCCNC1 + hydrogen atom, [H] | 89.5
N-H: O=C(OC1CCC[N]CC1)C1CCCNC1 + hydrogen atom, [H] | 93.7
C-H: O=C(OC1C[CH]NCCC1)C1CCCNC1 + hydrogen atom, [H] | 89.3
C-H: O=C(OC1[CH]CNCCC1)C1CCCNC1 + hydrogen atom, [H] | 97.4
C-H: O=C(OC1CCCNCC1)[C]1CCCNC1 + hydrogen atom, [H] | 92.7
C-H: O=C(OC1CCCNCC1)C1[CH]CCNC1 + hydrogen atom, [H] | 99.8
C-H: O=C(OC1CCCNCC1)C1C[CH]CNC1 + hydrogen atom, [H] | 100.4
C-H: O=C(OC1CCCNCC1)C1CC[CH]NC1 + hydrogen atom, [H] | 92.6
N-H: O=C(OC1CCCNCC1)C1CCC[N]C1 + hydrogen atom, [H] | 95.8
C-H: O=C(OC1CCCNCC1)C1[CH]NCCC1 + hydrogen atom, [H] | 92.2

O=[N+]([O-])C(=S)Cc1ccncc1:

C-C: O=[N+]([O-])[C]=S + [CH2]c1ccncc1 | 77.1
C-C: [CH2]C(=S)[N+](=O)[O-] + [c]1ccncc1 | 83.0
C-H: O=[N+]([O-])C(=S)[CH]c1ccncc1 + hydrogen atom, [H] | 78.5
C-H: O=[N+]([O-])C(=S)Cc1[c]cncc1 + hydrogen atom, [H] | 113.6
C-H: O=[N+]([O-])C(=S)Cc1c[c]ncc1 + hydrogen atom, [H] | 107.7
C-N: O=[N+][O-] + S=[C]Cc1ccncc1 | 49.6